Computed effects of one substituent (gas phase, 298.15 K, ±0.02 eV)

Bond dissociation enthalpy:

substituent: molecule; product; bond dissociation enthalpy (eV)
cyclopropyl: C=C(C)CC(C=O)C1CC1; C=C(C)CC([C]=O)C1CC1 + [H]; 3.864
H: C=C(C)CCC=O; C=C(C)CC[C]=O + [H]; 3.877
propargyl: C#CCC(C=O)CC(=C)C; C#CCC([C]=O)CC(=C)C + [H]; 3.879
4-pyridyl: C=C(C)CC(C=O)c1ccncc1; C=C(C)CC([C]=O)c1ccncc1 + [H]; 3.903
trifluoromethoxy: C=C(C)CC(C=O)OC(F)(F)F; C=C(C)CC([C]=O)OC(F)(F)F + [H]; 3.932

Hydrolysis of the C(=O)-O bond with O:

substituent: molecule; product; reaction enthalpy (eV)
dimethylamino: CC(C)COC(=O)C(O)N(C)C; CC(C)CO + CN(C)C(O)C(=O)O; 0.167
H: CC(C)COC(=O)CO; CC(C)CO + O=C(O)CO; 0.225
methylsulfonyl: CC(C)COC(=O)C(O)S(C)(=O)=O; CC(C)CO + CS(=O)(=O)C(O)C(=O)O; 0.274
trifluoromethyl: CC(C)COC(=O)C(O)C(F)(F)F; CC(C)CO + O=C(O)C(O)C(F)(F)F; 0.276
methylthio: CSC(O)C(=O)OCC(C)C; CC(C)CO + CSC(O)C(=O)O; 0.283

amino: C=CCOC(=O)NCN; C=CCO + NCNC(=O)O; 0.130
H: C=CCOC(=O)NC; C=CCO + CNC(=O)O; 0.138
carbamoyl: C=CCOC(=O)NCC(N)=O; C=CCO + NC(=O)CNC(=O)O; 0.139
acetamido: C=CCOC(=O)NCNC(C)=O; C=CCO + CC(=O)NCNC(=O)O; 0.146
fluoro: C=CCOC(=O)NCF; C=CCO + O=C(O)NCF; 0.159